Conformers, computed (gas phase, atoms numbered as in the SMILES, hydrogens last, machine-learned potential, ±0.4 kJ/mol)

O=C(N[C@@H]1CNCC[C@@H]2N[C@H]21)c1ncnc2ccnnc12

conformer	shape	ΔE (kJ/mol)
1	O1-C2-N3-C4 -1°; C2-N3-C4-C5 -72°; O1-C2-C12-N13 -8°; hydrogen bond N3-H···N20 1.92 Å	0.00
2	O1-C2-N3-C4 -1°; C2-N3-C4-C5 -79°; O1-C2-C12-N13 -9°; hydrogen bond N3-H···N20 1.92 Å	0.95
3	O1-C2-N3-C4 -2°; C2-N3-C4-C5 55°; O1-C2-C12-N13 -1°; hydrogen bond N3-H···N20 1.90 Å; hydrogen bond N6-H···O1 2.30 Å	1.81
4	O1-C2-N3-C4 1°; C2-N3-C4-C5 -77°; O1-C2-C12-N13 -6°; hydrogen bond N3-H···N20 1.92 Å	4.13

O=C(N[C@@H]1CNCC[C@H]2N[C@H]12)c1ncnc2ccnnc12

conformer	shape	ΔE (kJ/mol)
1	O1-C2-N3-C4 5°; C2-N3-C4-C5 -65°; O1-C2-C12-N13 19°; hydrogen bond N3-H···N20 2.00 Å	0.00
2	O1-C2-N3-C4 1°; C2-N3-C4-C5 -65°; O1-C2-C12-N13 -20°; hydrogen bond N3-H···N20 2.03 Å	0.07
3	O1-C2-N3-C4 -2°; C2-N3-C4-C5 -77°; O1-C2-C12-N13 -3°; hydrogen bond N3-H···N20 1.89 Å	3.40
4	O1-C2-N3-C4 2°; C2-N3-C4-C5 -164°; O1-C2-C12-N13 12°; hydrogen bond N3-H···N20 1.91 Å	7.48

CC(=O)NCc1ccnnn1

conformer	shape	ΔE (kJ/mol)
1	C1-C2-N4-C5 -176°; C2-N4-C5-C6 79°; N4-C5-C6-C7 -87°	0.00
2	C1-C2-N4-C5 173°; C2-N4-C5-C6 -75°; N4-C5-C6-C7 95°	0.41
3	C1-C2-N4-C5 179°; C2-N4-C5-C6 -180°; N4-C5-C6-C7 180°	1.87
4	C1-C2-N4-C5 178°; C2-N4-C5-C6 -178°; N4-C5-C6-C7 178°	1.96

CCO[C@@]1(C(=O)N[C@@]23CCCC[C@H]2CCC3)CCCS1

conformer	shape	ΔE (kJ/mol)
1	C1-C2-O3-C4 -156°; C2-O3-C4-C5 179°; O3-C4-C5-O6 151°; C4-C5-N7-C8 -178°; C5-N7-C8-C9 65°; N7 on C8 axial; C16 on C8 equatorial; C14 on C13 equatorial	0.00
2	C1-C2-O3-C4 -177°; C2-O3-C4-C5 62°; O3-C4-C5-O6 35°; C4-C5-N7-C8 -176°; C5-N7-C8-C9 65°; N7 on C8 axial; C16 on C8 equatorial; C14 on C13 equatorial	0.34
3	C1-C2-O3-C4 -172°; C2-O3-C4-C5 75°; O3-C4-C5-O6 -165°; C4-C5-N7-C8 170°; C5-N7-C8-C9 67°; N7 on C8 axial; C16 on C8 equatorial; C14 on C13 equatorial	8.82
4	C1-C2-O3-C4 -120°; C2-O3-C4-C5 -63°; O3-C4-C5-O6 146°; C4-C5-N7-C8 -173°; C5-N7-C8-C9 62°; N7 on C8 axial; C16 on C8 equatorial; C14 on C13 equatorial	12.01
5	C1-C2-O3-C4 64°; C2-O3-C4-C5 44°; O3-C4-C5-O6 47°; C4-C5-N7-C8 -176°; C5-N7-C8-C9 65°; N7 on C8 axial; C16 on C8 equatorial; C14 on C13 equatorial	12.60

C=CCC/N=C\C(C)=O

conformer	shape	ΔE (kJ/mol)
1	C1-C2-C3-C4 -112°; C2-C3-C4-N5 73°; C3-C4-N5-C6 -94°; N5-C6-C7-C8 149°	0.00
2	C1-C2-C3-C4 113°; C2-C3-C4-N5 -69°; C3-C4-N5-C6 102°; N5-C6-C7-C8 166°	1.46
3	C1-C2-C3-C4 -116°; C2-C3-C4-N5 178°; C3-C4-N5-C6 94°; N5-C6-C7-C8 155°	1.46
4	C1-C2-C3-C4 113°; C2-C3-C4-N5 172°; C3-C4-N5-C6 95°; N5-C6-C7-C8 154°	1.69
5	C1-C2-C3-C4 120°; C2-C3-C4-N5 64°; C3-C4-N5-C6 -161°; N5-C6-C7-C8 160°	1.88

COC(=O)CC(=O)OC(=O)Cc1ccncc1

conformer	shape	ΔE (kJ/mol)
1	C1-O2-C3-O4 1°; O2-C3-C5-C6 -176°; C3-C5-C6-O7 132°; C5-C6-O8-C9 -21°; C6-O8-C9-O10 -29°	0.00
2	C1-O2-C3-O4 2°; O2-C3-C5-C6 172°; C3-C5-C6-O7 137°; C5-C6-O8-C9 -22°; C6-O8-C9-O10 -28°	0.09
3	C1-O2-C3-O4 0°; O2-C3-C5-C6 -51°; C3-C5-C6-O7 133°; C5-C6-O8-C9 176°; C6-O8-C9-O10 143°	0.29
4	C1-O2-C3-O4 0°; O2-C3-C5-C6 60°; C3-C5-C6-O7 50°; C5-C6-O8-C9 175°; C6-O8-C9-O10 143°	2.92
5	C1-O2-C3-O4 -1°; O2-C3-C5-C6 176°; C3-C5-C6-O7 103°; C5-C6-O8-C9 160°; C6-O8-C9-O10 142°	4.67